Calculated positions (Å), a relaxed molecule. Atoms in the order of the SMILES, hydrogens last

## CC(C)C(=O)C1CC1

atom x y z
C1 1.691 -1.778 -0.682
C2 0.328 -1.181 -0.376
C3 -0.312 -1.846 0.846
C4 0.415 0.312 -0.124
O5 1.472 0.870 0.098
C6 -0.865 1.066 -0.138
C7 -0.984 2.232 0.820
C8 -0.800 2.497 -0.629
H9 1.598 -2.846 -0.873
H10 2.364 -1.632 0.160
H11 2.144 -1.305 -1.551
H12 -0.342 -1.319 -1.231
H13 0.333 -1.725 1.716
H14 -1.286 -1.420 1.082
H15 -0.442 -2.913 0.666
H16 -1.762 0.505 -0.356
H17 -1.955 2.407 1.259
H18 -0.131 2.389 1.461
H19 0.176 2.829 -0.948
H20 -1.642 2.855 -1.200